# Reaction enthalpies from bond strengths (calculated, gas phase, 298.15 K, bond dissociation enthalpies in kcal/mol, machine-learned potential, ±0.5 kcal/mol)

COC(=O)CCCN(C)C + F -> COC(=O)CCCF + CNC: ΔH 9.3 kcal/mol
  broken: C-N in COC(=O)CCCN(C)C 80.9, F-H in F 136.3
  formed: C-F in COC(=O)CCCF 114.1, N-H in CNC 93.8

COC(=O)CCCNC(C)=O + F -> COC(=O)CCF + CNC(C)=O: ΔH 15.1 kcal/mol
  broken: C-C in COC(=O)CCCNC(C)=O 84.8, F-H in F 136.3
  formed: C-F in COC(=O)CCF 112.3, C-H in CNC(C)=O 93.7

COC(=O)CCCS(C)(=O)=O + S -> CS(=O)(=O)CCS + COC(C)=O: ΔH 5.7 kcal/mol
  broken: C-C in COC(=O)CCCS(C)(=O)=O 86.5, S-H in S 90.9
  formed: C-S in CS(=O)(=O)CCS 73.2, C-H in COC(C)=O 98.5

COC(=O)CCCSC + OO -> CSCCO + COC(=O)CO: ΔH -49.5 kcal/mol
  broken: C-C in COC(=O)CCCSC 86.3, O-O in OO 50.1
  formed: C-O in CSCCO 95.0, C-O in COC(=O)CO 90.9

COC(=O)CCC[N+](=O)[O-] + OO -> O + COC(=O)CC(O)C[N+](=O)[O-]: ΔH -64.9 kcal/mol
  broken: H-C in COC(=O)CCC[N+](=O)[O-] 100.6, O-O in OO 50.1
  formed: H-O in O 118.6, C-O in COC(=O)CC(O)C[N+](=O)[O-] 97.0